# Enthalpies of isomers, computed (gas phase, 298.15 K)

## C7H13ClS2 (±0.8 kJ/mol)

isomer,relative enthalpy (kJ/mol)
CC[C@]1(C)S[C@H](CCl)[C@@H]1S,10.3
CC[C@]1(C)S[C@@H](CCl)[C@H]1S,8.9
CC[C@]1(C)S[C@H](CCl)[C@H]1S,0.0
CC[C@]1(C)S[C@@H](CCl)[C@@H]1S,0.5

## C7H13NO2 (±0.8 kJ/mol)

isomer,relative enthalpy (kJ/mol)
CO/C=N\C(=O)CC(C)C,21.5
CO/C=N/C(=O)CC(C)C,0.0

## C7H13NOS (±0.8 kJ/mol)

isomer,relative enthalpy (kJ/mol)
C[S@](=O)/C=C/[C@H]1C[C@H]1CN,0.0
C[S@](=O)/C=C/[C@@H]1C[C@@H]1CN,2.8
C[S@](=O)/C=C/[C@@H]1C[C@H]1CN,4.9
C[S@](=O)/C=C\[C@H]1C[C@H]1CN,11.9

## C10H19NO (±0.9 kJ/mol)

isomer,relative enthalpy (kJ/mol)
CC[C@H]1CC[C@@H]2CCC[C@]2(O)N1,0.0
CC[C@H]1CC[C@@H]2CCC[C@@]2(O)N1,6.5
CC[C@H]1CC[C@H]2CCC[C@]2(O)N1,19.4
CC[C@H]1CC[C@H]2CCC[C@@]2(O)N1,1.8

## C12H15ClO (±1 kJ/mol)

isomer,relative enthalpy (kJ/mol)
ClC[C@H]1CC[C@@H](Oc2ccccc2)C1,0.2
ClC[C@H]1CC[C@H](Oc2ccccc2)C1,0.0

## C12H13N (±2 kJ/mol)

isomer,relative enthalpy (kJ/mol)
Cc1ccc2c(CN)cccc2c1,0.7
CC(C)c1cccc2cnccc12,9.2
C#C[C@H]1CC[C@H](C)c2ncccc21,174.5
CC(C)c1cnc2ccccc2c1,0.0
c1cc2c[nH]cc2c2c1CCCC2,18.4

## C15H22N2O (±3 kJ/mol)

isomer,relative enthalpy (kJ/mol)
CN[C@H](C)c1ccc(NC(=O)C2CCCC2)cc1,19.1
C(#CN1CC[C@H]2CC[C@H]21)O/N=C/C1CCCCC1,542.0
CC(=O)[C@]12CCC[C@@]1(C#CC1CCC1)CNCN2,305.8
c1cc2c(nc1C[C@H]1CCCCCN1)CCOC2,94.0
C(=C/n1ccnc1)/[C@H]1CCC[C@H]2CCCO[C@@H]2C1,138.6
Cc1ncc(C[C@H]2CC[C@H]3CCC[C@H]3O2)c(C)n1,24.0
CC[C@](C)(c1ccccc1)[C@@H](C)/C(=C/C=O)NN,164.6
O=C(Nc1ccccc1)NC1CCCCCCC1,0.0
O/N=C/c1cccc(C[C@H]2CCCCNCC2)c1,231.5
CO[C@]1(NCC2CCCC2)Cc2cccnc2C1,97.6
OCc1ccc(NC[C@H]2CN[C@@H]3CC[C@@H]3C2)cc1,164.3

## C10H17N (±0.9 kJ/mol)

isomer,relative enthalpy (kJ/mol)
CC#C/C(CC(C)(C)C)=N/C,15.9
CC#C/C(CC(C)(C)C)=N\C,0.0